Calculated geometry and vibrations of C=C[C@@H](S/C=C\c1ccccc1)C(N)=O, C12H13NOS (gas phase, Å, at the energy minimum):

28
C=C[C@@H](S/C=C\c1ccccc1)C(N)=O
C -1.147 -2.133 -1.935
C -2.055 -1.016 -1.415
C 1.755 1.393 0.491
H -2.373 -0.448 -2.287
H 3.816 1.174 -0.066
H 4.692 1.614 2.195
H 0.695 2.183 3.621
O -1.192 -2.466 -3.101
C 3.626 1.634 2.018
H 2.015 1.303 -1.656
C 0.886 1.692 1.546
C 1.381 1.946 2.820
H -4.712 -0.769 -1.985
C 0.129 0.576 -1.266
H 3.131 2.110 4.055
H 0.284 -3.428 -1.340
C -4.499 -1.384 -1.121
S -1.217 0.102 -0.248
H -3.047 -2.217 0.148
H -5.336 -1.826 -0.601
H -0.178 1.762 1.371
C 2.750 1.911 3.063
C 1.299 1.100 -0.868
H -0.039 0.413 -2.324
C -3.249 -1.594 -0.716
C 3.133 1.386 0.746
H -0.174 -2.271 -0.142
N -0.375 -2.748 -1.004

Harmonic vibrations (cm^-1): 16, 29, 46, 56, 66, 84, 127, 186, 214, 240, 257, 290, 380, 404, 412, 429, 443, 494, 534, 546, 574, 622, 644, 663, 703, 711, 741, 748, 787, 816, 856, 863, 920, 932, 950, 958, 974, 987, 1006, 1010, 1017, 1050, 1106, 1107, 1146, 1174, 1200, 1205, 1227, 1241, 1277, 1322, 1333, 1362, 1368, 1394, 1459, 1479, 1531, 1616, 1620, 1645, 1653, 1688, 1770, 3100, 3150, 3151, 3167, 3169, 3174, 3184, 3193, 3201, 3210, 3246, 3576, 3710
Zero-point energy: 6.071 eV
Entropy at 298.15 K (vibrations below 60 cm^-1 counted as 60): 521.0 J/(mol K)
Rotational constants (GHz): 1.187, 0.254, 0.231